# Interaction energies (calculated, gas phase, molecules kept rigid in the shapes that they have in contact, zero with the same shapes far apart, ±0.1 kcal/mol)

## CCF and methyl formate, COC=O, C···O

distance (Å): energy (kcal/mol)
- 2.80: -1.7
- 3.00: -3.4
- 3.20: -3.8
- 3.40: -3.6
- 3.60: -3.1
- 3.90: -2.4
- 4.20: -1.8
- 4.70: -1.2
- 5.20: -0.7
- 6.20: -0.3
- 7.20: -0.2
- 9.20: -0.1

## uracil, O=c1cc[nH]c(=O)[nH]1 and naphthalene, c1ccc2ccccc2c1, C···C

- 2.79: -3.8
- 2.99: -7.8
- 3.19: -8.7
- 3.39: -8.2
- 3.59: -7.2
- 3.89: -5.6
- 4.19: -4.2
- 4.69: -2.5
- 5.19: -1.6
- 6.19: -0.7
- 7.19: -0.4
- 9.19: -0.1

## hydrogen fluoride, F and hydroxylamine, NO, H···N

- 1.27: -1.0
- 1.47: -10.4
- 1.67: -12.3
- 1.87: -11.4
- 2.07: -9.5
- 2.37: -6.7
- 2.67: -4.6
- 3.17: -2.4
- 3.67: -1.3
- 4.67: -0.5
- 5.67: -0.2
- 7.67: 0.0

## acetaldehyde, CC=O and methylphosphine, CP, C···P

- 3.03: -1.7
- 3.23: -3.0
- 3.43: -3.4
- 3.63: -3.2
- 3.83: -2.8
- 4.13: -2.2
- 4.43: -1.7
- 4.93: -1.1
- 5.43: -0.7
- 6.43: -0.3
- 7.43: -0.2
- 9.43: -0.1

## C=C[C@@H](C)F and hydrogen chloride, Cl, F···Cl

- 2.77: -1.2
- 2.97: -4.0
- 3.17: -4.6
- 3.37: -4.3
- 3.57: -3.7
- 3.87: -2.7
- 4.17: -2.0
- 4.67: -1.2
- 5.17: -0.7
- 6.17: -0.3
- 7.17: -0.2
- 9.17: -0.1

## pyridinium, c1cc[nH+]cc1 and acetamide, CC(N)=O, H···O

- 1.19: -13.9
- 1.39: -25.6
- 1.59: -28.1
- 1.79: -26.9
- 1.99: -24.3
- 2.29: -20.1
- 2.59: -16.5
- 3.09: -12.2
- 3.59: -9.4
- 4.59: -6.2
- 5.59: -4.4
- 7.59: -2.6